Isomers of C7H7NO3 (calculated, gas phase, 298.15 K, machine-learned potential, ±0.009 eV)

isomer,ΔH relative to the lowest isomer listed (eV)
C#C/C=C/C(=O)OCC(N)=O,0.000
C#C/C=C\C(=O)OCC(N)=O,0.065